**Geometry and vibrations, computed (gas phase, Å, at the energy minimum)**

CCSCN(c1ccc(N)c(B(O)O)c1Cl)[C@@H]1C[C@@H]1CC, C14H22BClN2O2S:

Harmonic vibrations (cm^-1): 27, 30, 40, 46, 55, 67, 73, 93, 102, 106, 126, 165, 171, 198, 217, 234, 242, 262, 282, 288, 306, 327, 338, 353, 374, 388, 420, 423, 454, 464, 494, 522, 549, 566, 580, 597, 606, 620, 651, 669, 694, 708, 723, 760, 771, 779, 787, 812, 832, 851, 877, 923, 943, 958, 974, 994, 1014, 1017, 1040, 1050, 1060, 1061, 1079, 1085, 1097, 1116, 1132, 1155, 1161, 1184, 1195, 1210, 1244, 1263, 1284, 1295, 1298, 1300, 1315, 1327, 1343, 1346, 1370, 1404, 1411, 1414, 1414, 1432, 1448, 1469, 1477, 1492, 1500, 1501, 1506, 1507, 1513, 1514, 1602, 1650, 1671, 3032, 3035, 3035, 3050, 3063, 3082, 3093, 3098, 3108, 3110, 3115, 3128, 3133, 3138, 3145, 3174, 3208, 3228, 3576, 3694, 3830, 3849
Zero-point energy: 9.659 eV
Entropy at 298.15 K (vibrations below 60 cm^-1 counted as 60): 666.3 J/(mol K)
Rotational constants (GHz): 0.355, 0.172, 0.151

43
CCSCN(c1ccc(N)c(B(O)O)c1Cl)[C@@H]1C[C@@H]1CC
H 1.67 0.84 1.20
H 3.73 2.98 -2.27
H -2.80 -0.76 1.32
H 0.03 -0.16 2.39
C 0.49 0.02 -1.83
H 0.27 -0.98 -4.47
C -3.40 2.41 0.43
H -1.32 2.37 -0.13
C 1.57 0.82 0.13
H -0.84 -2.65 0.95
C 0.03 -2.87 3.78
H -3.31 3.22 1.16
C 2.43 1.56 -0.66
C 0.84 -3.59 2.71
H -4.18 1.73 0.79
H -1.42 1.81 2.34
H 0.63 -2.10 4.26
H -2.37 -0.39 3.06
H 3.19 2.16 -0.20
S 1.51 -2.52 1.42
H 1.67 1.57 -5.92
N -0.34 -0.73 0.35
C 2.33 1.53 -2.06
O 0.70 -0.31 -5.00
H 0.12 -2.54 -0.54
B 1.24 0.69 -4.26
C -1.60 1.08 1.55
H -3.74 2.85 -0.51
H 1.72 -4.07 3.15
O 1.77 1.73 -4.98
C -0.71 -0.12 1.59
C -2.15 -0.24 2.01
H 0.26 -4.38 2.24
H 3.02 2.49 -3.72
N 3.27 2.25 -2.78
Cl -0.82 -0.94 -2.50
C -2.08 1.68 0.25
C 0.58 0.02 -0.44
H -0.85 -2.40 3.35
C 1.34 0.74 -2.69
H -0.30 -3.58 4.54
H -2.19 0.88 -0.49
C -0.01 -2.13 0.46

CCSCN(c1cnncc1[N+](=O)[O-])[C@@H](O)c1c(Br)nsc1OC, C12H14BrN5O4S2:

Harmonic vibrations (cm^-1): 28, 33, 46, 48, 66, 72, 94, 97, 106, 114, 132, 145, 146, 159, 176, 198, 203, 227, 242, 262, 268, 281, 297, 304, 311, 336, 358, 373, 380, 415, 436, 457, 470, 523, 568, 576, 594, 598, 641, 661, 676, 702, 735, 745, 759, 780, 793, 801, 815, 868, 884, 904, 912, 950, 994, 997, 1033, 1053, 1061, 1069, 1082, 1108, 1123, 1159, 1180, 1220, 1222, 1265, 1277, 1293, 1297, 1309, 1313, 1318, 1332, 1346, 1384, 1396, 1416, 1437, 1443, 1465, 1473, 1482, 1493, 1497, 1505, 1506, 1509, 1514, 1567, 1576, 1600, 1638, 3033, 3036, 3042, 3042, 3061, 3110, 3115, 3119, 3123, 3136, 3182, 3212, 3220, 3784
Zero-point energy: 7.435 eV
Entropy at 298.15 K (vibrations below 60 cm^-1 counted as 60): 689.3 J/(mol K)
Rotational constants (GHz): 0.225, 0.171, 0.145

38
CCSCN(c1cnncc1[N+](=O)[O-])[C@@H](O)c1c(Br)nsc1OC
C -1.34 1.37 -0.09
S 2.45 3.23 0.80
O 1.63 -1.18 -0.33
H -2.41 -3.17 -1.76
H 0.07 -2.67 1.25
H 2.32 3.24 -2.08
H 0.44 -3.66 -0.73
N 1.75 2.83 2.25
C 1.30 1.61 2.16
H -0.78 -4.92 -0.99
C 1.05 -0.54 0.76
H 3.96 2.81 -1.49
C -1.34 0.28 0.77
H 1.36 -0.71 -1.13
S -2.21 -2.78 0.52
C -2.44 0.31 1.67
N -3.32 1.27 1.78
H -2.27 3.24 -0.58
H -0.13 -4.00 -2.36
N -0.41 -0.73 0.82
C -0.80 -2.03 1.36
Br 0.50 0.84 3.68
H 1.43 -1.08 1.63
N -0.49 1.48 -1.27
C -2.29 2.38 0.07
C 3.05 2.44 -1.96
O 2.49 1.38 -1.18
C 1.46 0.89 0.94
C -1.54 -2.91 -1.15
N -3.25 2.35 0.98
O -0.21 2.60 -1.67
H -2.58 -0.51 2.37
H 3.29 2.01 -2.92
C 2.14 1.71 0.06
H -1.21 -1.92 -1.46
O -0.16 0.44 -1.83
C -0.44 -3.94 -1.31
H -1.06 -1.98 2.42

CCSCO[C@@H]1COC[C@@H](P(C)C)C1, C10H21O2PS:

Harmonic vibrations (cm^-1): 20, 28, 49, 54, 66, 102, 121, 157, 196, 209, 220, 234, 240, 244, 256, 291, 302, 331, 361, 400, 429, 492, 497, 527, 604, 689, 699, 711, 726, 739, 792, 830, 876, 890, 897, 920, 936, 946, 960, 968, 988, 1007, 1037, 1051, 1089, 1097, 1108, 1122, 1150, 1175, 1223, 1236, 1269, 1275, 1288, 1303, 1312, 1319, 1332, 1336, 1337, 1348, 1356, 1397, 1403, 1417, 1427, 1460, 1467, 1476, 1477, 1478, 1491, 1496, 1501, 1502, 1512, 1512, 2967, 2986, 3014, 3024, 3026, 3035, 3036, 3040, 3043, 3051, 3081, 3094, 3103, 3111, 3115, 3118, 3120, 3122, 3125, 3128, 3139
Zero-point energy: 8.261 eV
Entropy at 298.15 K (vibrations below 60 cm^-1 counted as 60): 557.8 J/(mol K)
Rotational constants (GHz): 0.959, 0.257, 0.245

35
CCSCO[C@@H]1COC[C@@H](P(C)C)C1
H -0.16 0.32 -0.38
C -2.09 0.16 4.02
H -1.53 -1.96 2.37
P -1.87 0.37 2.21
C 1.28 0.87 -3.90
H -0.23 1.91 1.25
C -0.93 -1.21 1.85
O 0.25 -1.19 -1.73
H 1.95 0.30 -3.26
H 0.82 -2.36 2.35
H 2.83 2.07 -4.80
H -0.68 -2.62 0.23
H 2.20 -0.28 -0.21
H -2.76 -0.67 4.22
H -1.14 -0.01 4.54
C -0.65 -0.59 -2.62
H 0.26 1.44 2.88
H -1.08 2.59 2.63
H -2.54 1.07 4.42
H 2.09 2.80 -3.37
C 1.46 -0.91 0.28
H 0.57 -0.96 3.41
H 1.77 -1.96 0.19
H -0.61 -1.17 -3.54
H 1.23 2.79 -4.91
H -1.93 -1.41 -0.06
C -0.59 1.69 2.25
S -0.27 1.14 -3.01
C 1.89 2.21 -4.27
C 0.10 -0.74 -0.39
C 0.49 -1.31 2.38
H 1.07 0.29 -4.80
O 1.40 -0.52 1.63
C -0.94 -1.56 0.36
H -1.67 -0.59 -2.24